# Calculated geometry (isolated molecules, Å, at the energy minimum)

## C=Cc1nc(N(C)C)c(C(C)=O)[nH]1, C9H13N3O

26
C=Cc1nc(N(C)C)c(C(C)=O)[nH]1
C 1.3186 1.2412 1.7150
H -4.4043 -2.6571 1.1177
C 2.5737 1.5912 0.9650
C -1.5498 -0.7563 1.0097
H -0.2553 -0.9584 -2.8224
H 1.5085 -0.9899 -3.0515
N -0.8082 0.0642 1.7761
C 0.1006 -0.1191 -0.2041
H 1.0072 2.0887 -1.1982
O 1.1625 1.5569 2.8886
H 2.7724 0.8785 0.1669
N 0.9207 -0.0056 -1.3264
H -3.2260 -2.3985 -0.2955
H -0.0458 1.4829 -2.4877
H -0.9439 0.3196 2.7402
C -3.5099 -2.1969 0.7271
C 0.7097 -1.0539 -2.3145
N -1.0245 -0.8833 -0.2067
C -2.7638 -1.3927 1.4888
H 3.3984 1.6313 1.6712
H -3.0440 -1.1845 2.5137
H 0.7465 -2.0254 -1.8311
C 0.2804 0.4811 1.0424
C 0.8951 1.3137 -1.9496
H 2.4612 2.5815 0.5214
H 1.7199 1.3908 -2.6563

Rotational constants (GHz): 1.020, 0.669, 0.426

## C=Cc1nc(N(C)C)nn1[C@@H](CC(=O)O)c1nncs1, C11H14N6O2S

34
C=Cc1nc(N(C)C)nn1[C@@H](CC(=O)O)c1nncs1
H -0.1254 1.3057 3.3504
C -0.4285 2.1297 -2.8262
N -2.4175 -0.7289 2.9717
H -1.2623 2.2547 -2.1420
C 0.1417 0.1299 -1.6488
H 2.1831 -4.3348 0.3410
N -3.7840 -0.6351 2.9773
C 0.6617 -1.3178 -0.2106
H 0.5058 0.6984 -4.8625
H 1.0499 -2.5464 1.5455
H 3.2064 0.2289 2.4605
C -1.8797 -0.1648 1.9304
O 2.3080 2.2710 1.9985
S -3.0120 0.5463 0.8441
C 0.1723 1.2054 2.3052
H 1.8841 0.8803 -3.7587
H -0.7390 2.4274 -3.8251
C -0.3860 -0.1147 1.7724
N 0.0058 -0.3090 0.3948
C 1.8021 -3.4724 -0.1842
N -0.3318 0.6499 -0.5168
C 0.9158 0.3883 -3.9040
O 2.2524 0.0906 2.5178
H 0.0144 -0.9387 2.3552
N -0.0314 0.7369 -2.8624
H 0.3879 2.7826 -2.4976
H 1.0693 -0.6853 -3.9090
H -5.2729 0.1653 1.7550
C 1.1790 -2.4920 0.4740
N 0.7717 -1.0649 -1.5087
H -0.2290 2.0454 1.7449
H 1.9346 -3.4152 -1.2546
C -4.2220 0.0024 1.9327
C 1.6753 1.2810 2.2398

Rotational constants (GHz): 0.356, 0.255, 0.215

## C=Cc1nc(N(O)C(F)F)c(O)s1, C6H6F2N2O2S

19
C=Cc1nc(N(O)C(F)F)c(O)s1
N 0.9559 0.8644 -1.5502
O 0.8840 2.2654 -1.7909
C -0.1759 -0.8972 1.2670
C 0.3875 0.1846 -2.6720
F 1.1572 0.4075 -3.7501
H -0.7910 -3.3700 3.5915
C 0.3058 0.5485 -0.3218
O -0.7435 2.6860 0.3396
H 1.8057 2.5081 -1.9119
F -0.8522 0.6368 -2.9774
C -0.8125 -2.3933 3.1341
N 0.4320 -0.7358 0.1228
H -1.3401 -1.6096 3.6622
H -0.3185 2.9875 -0.4748
H 0.3170 -2.9636 1.4465
C -0.2073 -2.1712 1.9640
C -0.4135 1.3892 0.4775
S -0.9309 0.5390 1.8872
H 0.3403 -0.8763 -2.4432

Rotational constants (GHz): 1.331, 0.439, 0.362

## C=Cc1nc(NN)c2cc(Cl)cnc2c1OCCC(C)(C)CC#N, C17H20ClN5O

44
C=Cc1nc(NN)c2cc(Cl)cnc2c1OCCC(C)(C)CC#N
H -2.7656 0.3910 3.7811
H 2.8386 -2.1097 -2.8279
H 0.0567 4.3100 0.4595
H 1.6009 2.9982 -1.2220
H 2.1954 -4.8746 0.3671
C 0.9066 -1.7683 -0.2178
H 0.8255 1.8191 -2.2659
C -0.3006 4.3587 -2.2914
N -1.4857 1.4073 -4.1576
Cl 3.7166 -4.6879 -2.0398
N 0.4898 -4.4269 2.3136
H -1.6466 4.4799 0.0341
H -2.6371 3.0763 -1.7659
C -2.1154 -0.3580 3.3543
C 0.8761 1.3112 -0.2004
O -0.2074 0.3733 -0.2728
H -1.2444 -4.1988 3.2265
H -1.1899 4.9866 -2.3639
C 0.7365 2.3330 -1.3062
N 1.5372 -1.4621 -1.3802
C 0.0316 -0.8065 0.3699
H 1.8193 0.7797 -0.3255
H -1.6481 0.7839 1.6528
H 0.6083 -5.2238 1.7117
H 0.5287 4.9829 -1.9575
C -0.6052 -1.1107 1.5499
C 1.0866 -2.9999 0.4414
C -0.5268 3.2087 -1.3111
H -1.0727 2.9924 0.7879
C -1.5002 -0.1442 2.1869
H -1.9727 -1.2835 3.8924
C 0.3386 -3.2193 1.6523
H 0.0208 -4.3525 4.2169
N -0.3915 -4.7318 3.3738
C 1.9801 -3.9317 -0.1143
C -0.8141 3.7764 0.0760
H -1.9704 1.5977 -1.0621
C 2.3469 -2.3589 -1.8958
C -1.7713 2.4116 -1.7561
H -0.0662 3.9846 -3.2883
H 0.8665 1.7762 0.7899
C -1.6260 1.8400 -3.0943
C 2.6043 -3.6049 -1.2905
N -0.4538 -2.3245 2.1693

Rotational constants (GHz): 0.283, 0.139, 0.102

## C=Cc1nc(S(N)(=O)=O)c(F)nc1[Si](C)(C)C, C9H14FN3O2SSi

31
C=Cc1nc(S(N)(=O)=O)c(F)nc1[Si](C)(C)C
H 3.2646 -1.1881 2.1590
C 0.3923 -2.7102 -1.7042
C 1.5465 -0.7199 1.0422
C -2.5063 -1.7727 -1.8173
C -1.3893 -2.8332 0.8138
C 0.0955 2.4732 0.1944
H -2.1995 -2.3426 1.3547
H 2.6170 3.8889 0.8142
H 0.0834 -3.7072 -2.0231
H -1.7224 -3.8419 0.5628
Si -0.9916 -1.8952 -0.7512
C 0.6312 0.2701 0.4618
H 1.3068 -1.7589 0.8679
H -2.8390 -2.7715 -2.1050
H 2.8974 0.6169 1.9504
F -1.8236 3.0107 -1.0511
H -0.5416 -2.9223 1.4922
C -1.0162 2.0865 -0.5616
H 1.3109 -2.8155 -1.1280
H -2.3066 -1.2027 -2.7240
O -0.5878 4.6692 1.3658
N 1.8253 4.2190 1.3467
C 2.6310 -0.4117 1.7580
C -0.4811 -0.1125 -0.3068
S 0.4416 4.2017 0.5034
H -3.3210 -1.2775 -1.2903
O 0.7085 4.7959 -0.7604
N -1.3002 0.8429 -0.8115
H 0.6254 -2.1341 -2.6007
H 1.7442 3.7745 2.2498
N 0.9045 1.5681 0.6980

Rotational constants (GHz): 0.708, 0.235, 0.194

## C=Cc1nc2c(C(=O)N[C@@H]3CO3)cccc2s1, C12H10N2O2S

27
C=Cc1nc2c(C(=O)N[C@@H]3CO3)cccc2s1
O -1.4883 3.5651 -1.3370
H 0.7965 -0.7872 -3.1956
C 1.3931 -1.4939 -2.6345
H -0.8084 0.9594 -0.7064
C -2.1434 2.5848 -0.5321
H 2.7958 -3.0773 -2.7027
H -2.0447 1.9691 -2.6341
H -0.6345 0.5672 3.6877
C 2.1917 -2.3677 -3.2526
C 1.4915 -1.8534 2.5978
O -1.7366 1.9655 2.1312
C -1.1730 1.3103 1.2717
C 0.7720 -1.0590 3.4747
S 2.0962 -2.4329 -0.0858
C -2.4586 2.6989 -1.9481
N 0.4568 -0.5130 -0.6377
H 2.2582 -2.3901 -4.3293
H 2.1496 -2.6305 2.9582
C 1.3372 -1.6146 1.2346
C 1.2409 -1.3911 -1.1909
H -3.3749 3.1799 -2.2644
H -2.8031 2.9791 0.2257
C 0.4858 -0.6091 0.7425
H 0.8682 -1.2166 4.5392
C -0.0770 -0.0538 3.0019
C -0.2389 0.1925 1.6465
N -1.3520 1.5182 -0.0602

Rotational constants (GHz): 0.563, 0.331, 0.212